Tautomeric equilibria, computed (gas phase, 298.15 K, ±1.2 to 4 kJ/mol)

| tautomer A | tautomer B | ΔH (A to B) (kJ/mol) | ΔG (A to B) (kJ/mol) | B at equilibrium (%) |
| --- | --- | --- | --- | --- |
| O=C1NC(=O)C(CCO)N1 | O=c1[nH]c(O)c(CCO)[nH]1 | 86 | 86 | <1 |
| O=C1NC(=O)C(CCO)N1 | O=C1N=C(O)NC1CCO | 71 | 72 | <1 |
| O=C1NC(=O)C(CCO)N1 | OCCc1nc(O)[nH]c1O | 117 | 118 | <1 |
| O=C1NC(=O)C(CCO)N1 | O=C1N=C(O)C(CCO)N1 | 70 | 70 | <1 |
| NCCC(=O)Br | NCC=C(O)Br | 67 | 70 | <1 |
| N#CC(CO)NC(=O)c1ccccc1 | N#CC(CO)N=C(O)c1ccccc1 | 50 | 51 | <1 |
| O=C(NCS(=O)(=O)C1CCCCC1CO)c1ccccc1 | O=S(=O)(CN=C(O)c1ccccc1)C1CCCCC1CO | 50 | 54 | <1 |
| CC(=O)C(=O)C[SiH3] | CC(=O)C(O)=C[SiH3] | 13 | 15 | <1 |
| CC(=O)C(=O)C[SiH3] | C=C(O)C(O)=C[SiH3] | 75 | 80 | <1 |
| CC(=O)C(=O)C[SiH3] | C=C(O)C(=O)C[SiH3] | 21 | 26 | <1 |
| O=[N+]([O-])C=CC(F)(F)F | [O-][N+](O)=C=CC(F)(F)F | 157 | 154 | <1 |
| O=CC1CCCC(O)O1 | OC=C1CCCC(O)O1 | 25 | 26 | <1 |